Acidities of C#CC(CCC=C)C[N+](=O)[O-] (computed, gas phase, 298.15 K, ±0.5 kcal/mol)

ion formed: atom, deprotonation enthalpy (kcal/mol)
C#CC([CH-][N+](=O)[O-])CCC=C: C, 350.1
[C-]#CC(CCC=C)C[N+](=O)[O-]: C, 366.4